**Interaction energies (calculated, gas phase, molecules kept rigid in the shapes that they have in contact, zero with the same shapes far apart, ±0.4 kJ/mol)**

**acetate, CC(=O)[O-] and cyclopentadiene, C1=CCC=C1, O···H**

distance (Å): interaction energy (kJ/mol)
1.73: -27
1.93: -40
2.13: -44
2.33: -42
2.53: -38
2.83: -32
3.13: -26
3.63: -18
4.13: -13
5.13: -7
6.13: -5
8.13: -2

**CC(=O)NO and methane, C, N···C**

3.00: -1
3.20: -6
3.40: -7
3.60: -7
3.80: -6
4.10: -4
4.40: -3
4.90: -1
5.40: -1
6.40: 0
7.40: 0
9.40: 0

**CC(C)[P@@H]CF and fluoromethane, CF, P···C**

3.84: -6
4.04: -11
4.24: -13
4.44: -12
4.64: -10
4.94: -8
5.24: -6
5.74: -4
6.24: -2
7.24: -1
8.24: -1
10.24: 0

**NCCC=C=O and formaldehyde, C=O, N···C**

2.80: -6
3.00: -15
3.20: -18
3.40: -16
3.60: -14
3.90: -11
4.20: -8
4.70: -5
5.20: -3
6.20: -1
7.20: -1
9.20: 0

**C#C/C=C/C#N and methyl formate, COC=O, C···O**

2.81: -12
3.01: -21
3.21: -23
3.41: -22
3.61: -20
3.91: -15
4.21: -12
4.71: -8
5.21: -5
6.21: -2
7.21: -1
9.21: 0

**O[C@@H](F)CCCl and ethylene, C=C, H···C**

2.01: -8
2.21: -16
2.41: -18
2.61: -17
2.81: -15
3.11: -11
3.41: -8
3.91: -5
4.41: -3
5.41: -1
6.41: -1
8.41: 0